# Geometry (calculated, gas phase, Å, at the energy minimum)

31
C13H14O4
H -2.4817 -3.1319 3.3671
C 3.1969 1.3459 -1.2340
C 4.4361 1.5465 -0.3991
H -2.1291 -4.8157 2.9219
H -1.0275 -1.4172 2.9495
H -2.4102 2.2445 -1.1314
C -1.1586 2.4463 -2.8022
C 1.9371 1.5401 -0.4304
H -1.9428 2.8317 -3.4366
C -0.8195 0.2440 -0.0004
H 3.1920 0.3193 -1.6108
C -1.8107 -3.7854 2.8074
C -1.2442 -0.7801 -0.8532
H -0.3978 0.7683 2.0277
O -1.8703 -3.5113 1.4206
O 5.3867 2.1809 -0.7839
C -1.5116 -2.2636 1.0243
H 3.2117 2.0106 -2.0949
H 4.4321 1.0630 0.5890
H -0.3071 2.2868 0.2775
C -0.7467 -0.0089 1.3614
C -1.5832 -2.0217 -0.3510
C -1.4117 2.1280 -1.5354
H -0.1724 2.3321 -3.2260
H -1.3116 -0.5956 -1.9172
H -1.9128 -2.8204 -0.9997
C -0.4210 1.5885 -0.5521
H -0.7942 -3.6740 3.1877
O 0.8597 1.4883 -1.2225
C -1.0942 -1.2540 1.8854
O 1.9066 1.7150 0.7613
SMILES: C=C[C@H](OC(=O)CC=O)c1ccc(OC)cc1

29
C11H15NO2
H 2.3773 2.7279 -0.3062
H 1.2202 4.0094 -0.9700
C -1.8663 0.9641 1.8042
H -2.3561 1.9254 1.9403
N -0.0533 -4.0150 -4.5198
O 1.9904 -0.2816 -1.2546
H 1.7123 -1.5963 -3.5392
H 0.0519 1.7129 2.5137
C -1.8767 -0.0324 2.9853
H 0.2809 -0.5779 3.4407
C -0.3211 0.9248 1.8571
H -0.6899 2.6211 -0.3242
H -0.4159 -2.2863 -1.4364
O -0.0392 -0.0625 -0.2926
H 1.8763 -2.8435 -2.3253
H -2.2321 0.4948 0.8922
C 0.4918 -3.2667 -3.8277
C 0.8257 -0.5784 -1.1745
C -0.4217 -0.4094 2.6280
C 0.4744 0.9862 0.5736
C 0.3266 2.2991 -0.1260
H -2.6213 -0.8240 2.9707
H 1.5273 0.7785 0.7617
C 1.3619 3.0544 -0.4854
H -1.9271 0.4873 3.9404
C 1.1524 -2.3113 -2.9399
H -0.3929 -1.2539 1.9410
H -0.5958 -1.0595 -2.6673
C 0.1399 -1.5873 -2.0600
SMILES: C=C[C@H](OC(=O)CCC#N)C1CCC1

31
C13H14N2O2
H 0.0070 2.0983 0.9272
H 1.8416 -3.8856 2.7364
C 0.3144 1.2913 -2.9041
H -3.0508 1.9289 -0.7894
H 2.3771 -1.5471 2.5551
O 1.4730 1.7190 -0.8434
N 2.6549 -1.2785 -2.9946
H 2.3696 1.8470 -3.2333
H 0.3310 -4.4952 2.4076
H -2.1938 1.8913 2.1540
C 0.4444 1.4464 -1.4081
H 1.6807 0.6376 1.6522
C -0.8255 -2.2875 1.7397
H -1.5298 -3.1091 1.7600
H -0.3694 0.4740 -3.1230
C 2.2375 -0.2293 -3.2413
C 1.3673 -1.4100 2.1910
H -2.2263 -0.9153 0.8877
N 0.8512 -3.7094 2.7598
C -0.7316 1.3489 0.6410
C -3.1287 2.0334 0.2822
C 0.9708 -0.1771 1.6936
H 1.5760 1.1499 -4.6477
C -2.0929 1.7876 1.0803
C -0.3237 0.0200 1.2195
C -1.2159 -1.0513 1.2508
C 0.4745 -2.4824 2.2151
H -4.0767 2.3460 0.6941
C 1.6718 1.0810 -3.5655
O -0.7374 1.2717 -0.8090
H -0.1406 2.2055 -3.2878
SMILES: C=C[C@H](OC(=O)CCC#N)c1ccc(N)cc1

24
C8H10O6
H -0.8142 1.1127 -1.6255
O 0.0750 1.3250 0.6044
C 2.9746 0.7264 1.5308
C -2.5275 0.5677 -0.5022
H 4.3240 1.9943 1.7473
O -3.2772 1.4517 -1.1836
C -1.3107 -1.8780 -2.7314
O -2.8112 0.1351 0.5776
O -0.4193 -0.5701 -0.5006
O 3.6460 1.5966 2.3076
H -2.3472 -0.1100 -3.2039
C 1.8877 0.0226 2.2951
C -1.6972 -0.6256 -2.5096
H -1.6365 -2.3998 -3.6184
H 1.3270 0.7675 2.8560
H 1.5539 -1.4585 0.7524
C -1.2962 0.1849 -1.3130
C 0.9852 -0.7692 1.3734
H -0.6637 -2.3981 -2.0418
H -4.0469 1.6433 -0.6331
O 3.2474 0.5381 0.3742
H 0.2689 -1.3590 1.9463
C 0.1889 0.1353 0.4766
H 2.3691 -0.6329 3.0215
SMILES: C=C[C@H](OC(=O)CCC(=O)O)C(=O)O

29
C9H15NO4
C 0.2856 1.8758 -1.3713
C -0.4791 1.5077 -0.1362
H 0.1947 2.9201 -1.6438
C 0.3112 -1.9646 0.9401
H 0.0183 1.9216 0.7405
O -0.4772 0.0527 0.0306
H -0.0681 -2.3539 -0.0016
C 0.4656 -0.4677 0.8224
O 2.4395 -2.0096 -0.8551
C 2.6459 -2.4704 0.2382
H -0.4445 -2.1540 1.7040
H -2.0997 1.5832 -2.1981
H -2.6984 0.7939 1.3616
H -3.4382 2.3791 1.0804
C 1.0527 1.0515 -2.0787
C 1.6208 -2.6194 1.3272
C -2.6231 1.4556 -1.2538
H -2.8488 0.3911 -1.1222
C -2.4917 1.8425 1.1124
H 4.4423 -2.8040 -0.1334
H 1.1733 0.0087 -1.8217
O 1.3155 0.1702 1.3925
H -3.5609 2.0064 -1.2980
H 1.4878 -3.6850 1.5153
H 2.0280 -2.1789 2.2355
O 3.8499 -2.9345 0.6175
N -1.8180 1.9896 -0.1657
H 1.5935 1.4181 -2.9390
H -1.8769 2.2739 1.9006
SMILES: C=C[C@H](OC(=O)CCC(=O)O)N(C)C

34
C14H16O4
C 1.7620 2.1803 3.8164
C -0.7747 -0.2923 -1.0544
C -0.6906 2.0938 -1.7687
C 0.2070 -0.9358 -1.8055
O 0.7296 1.3221 -0.0594
H -0.9552 -5.0553 -1.6154
C -1.6254 3.0371 -1.8488
C -0.5934 1.1399 -0.6216
H 1.2804 2.8607 5.4830
H 0.0351 1.9629 -2.5626
H 3.4471 0.9574 3.4943
C -1.1507 -2.9392 -1.9274
C -1.3372 -4.3638 -2.3673
H -0.8057 -4.5595 -3.2969
H -2.3529 3.1728 -1.0596
H -3.0416 -2.8092 -0.9256
H 0.7895 -2.7307 -2.8180
H -1.3288 1.3885 0.1418
H 2.8644 0.2250 1.2131
C 0.0194 -2.2438 -2.2332
H 2.7065 1.9746 1.2725
O 1.3667 3.1561 3.2347
H -1.6885 3.6939 -2.7036
O 1.6928 2.0518 5.1554
H 1.9242 0.0891 3.5672
H -2.7040 -0.4947 -0.1470
C 2.4051 0.9830 3.1742
O -0.0206 0.4583 1.8801
H 1.1225 -0.4135 -2.0513
C 0.8733 0.9058 1.2086
H -2.3905 -4.5918 -2.5213
C -1.9411 -0.9804 -0.7413
C 2.3026 1.0441 1.6649
C -2.1275 -2.2870 -1.1773
SMILES: C=C[C@H](OC(=O)CCC(=O)O)c1ccc(C)cc1